Torsional profiles of C=C/C=C/C(=O)C#CC, calculated (gas phase, the rest relaxed at each angle, atoms numbered as in the SMILES, hydrogens last, ±0.1 kcal/mol):

| C3-C4-C5-O6 angle (degrees) | torsional energy (kcal/mol) |
| --- | --- |
| -150 | 1.3 |
| -120 | 4.9 |
| -90 | 7.6 |
| -60 | 5.1 |
| -30 | 2.1 |
| 0 | 1.1 |
| 30 | 2.1 |
| 60 | 5.1 |
| 90 | 7.6 |
| 120 | 4.9 |
| 150 | 1.3 |
| 180 | 0.0 |